Calculated positions (Å), molecules relaxed and distorted. Atoms in the order of the SMILES, hydrogens last

C#CC/C(=C/c1ccncc1)C1CC1:

Relaxed:
| atom | x (Å) | y (Å) | z (Å) |
| --- | --- | --- | --- |
| C1 | -3.816 | 1.516 | -1.499 |
| C2 | -2.625 | 1.696 | -1.488 |
| C3 | -1.183 | 1.915 | -1.481 |
| C4 | -0.374 | 0.977 | -0.610 |
| C5 | -0.958 | -0.002 | 0.096 |
| C6 | -0.316 | -0.930 | 1.038 |
| C7 | -0.753 | -2.254 | 1.114 |
| C8 | -0.153 | -3.122 | 2.015 |
| N9 | 0.830 | -2.768 | 2.848 |
| C10 | 1.229 | -1.494 | 2.789 |
| C11 | 0.698 | -0.552 | 1.919 |
| C12 | 1.085 | 1.269 | -0.654 |
| C13 | 2.115 | 0.185 | -0.752 |
| C14 | 1.826 | 1.041 | -1.951 |
| H15 | -4.867 | 1.364 | -1.516 |
| H16 | -0.806 | 1.856 | -2.505 |
| H17 | -0.980 | 2.940 | -1.155 |
| H18 | -2.025 | -0.142 | -0.035 |
| H19 | -1.549 | -2.606 | 0.471 |
| H20 | -0.476 | -4.153 | 2.074 |
| H21 | 2.014 | -1.212 | 3.478 |
| H22 | 1.060 | 0.465 | 1.938 |
| H23 | 1.384 | 2.164 | -0.117 |
| H24 | 3.049 | 0.331 | -0.231 |
| H25 | 1.761 | -0.834 | -0.774 |
| H26 | 2.557 | 1.773 | -2.257 |
| H27 | 1.273 | 0.579 | -2.756 |

1.620 eV higher:
| atom | x (Å) | y (Å) | z (Å) |
| --- | --- | --- | --- |
| C1 | -3.764 | 1.450 | -1.434 |
| C2 | -2.671 | 1.668 | -1.409 |
| C3 | -1.220 | 1.968 | -1.491 |
| C4 | -0.459 | 0.947 | -0.612 |
| C5 | -0.938 | -0.055 | 0.065 |
| C6 | -0.307 | -0.964 | 0.994 |
| C7 | -0.715 | -2.230 | 1.068 |
| C8 | -0.108 | -3.151 | 1.986 |
| N9 | 0.805 | -2.806 | 2.822 |
| C10 | 1.212 | -1.527 | 2.814 |
| C11 | 0.654 | -0.540 | 1.974 |
| C12 | 1.109 | 1.233 | -0.688 |
| C13 | 2.160 | 0.226 | -0.748 |
| C14 | 1.818 | 1.051 | -1.978 |
| H15 | -4.825 | 1.348 | -1.485 |
| H16 | -0.802 | 1.891 | -2.444 |
| H17 | -0.995 | 2.985 | -1.124 |
| H18 | -2.002 | -0.171 | 0.050 |
| H19 | -1.599 | -2.607 | 0.448 |
| H20 | -0.493 | -4.175 | 2.007 |
| H21 | 2.030 | -1.149 | 3.476 |
| H22 | 1.041 | 0.376 | 1.912 |
| H23 | 1.407 | 2.108 | -0.141 |
| H24 | 3.082 | 0.344 | -0.216 |
| H25 | 1.762 | -0.829 | -0.807 |
| H26 | 2.509 | 1.749 | -2.296 |
| H27 | 1.293 | 0.539 | -2.741 |

O=P(O)(O)O[P@@](=O)(O)OCc1cccs1:

0.291 eV higher:
| atom | x (Å) | y (Å) | z (Å) |
| --- | --- | --- | --- |
| O1 | -3.374 | -1.444 | -0.637 |
| P2 | -2.588 | -0.276 | -0.242 |
| O3 | -2.430 | 0.038 | 1.275 |
| O4 | -3.063 | 1.098 | -0.810 |
| O5 | -1.084 | -0.434 | -0.776 |
| P6 | -0.314 | -1.764 | -0.290 |
| O7 | -0.362 | -1.834 | 1.173 |
| O8 | -0.981 | -2.912 | -1.103 |
| O9 | 1.094 | -1.685 | -0.940 |
| C10 | 2.182 | -1.074 | -0.188 |
| C11 | 1.985 | 0.386 | -0.003 |
| C12 | 1.534 | 1.020 | 1.124 |
| C13 | 1.399 | 2.422 | 0.948 |
| C14 | 1.748 | 2.900 | -0.344 |
| S15 | 2.240 | 1.503 | -1.283 |
| H16 | -1.776 | -0.578 | 1.662 |
| H17 | -3.673 | 0.985 | -1.543 |
| H18 | -1.951 | -2.806 | -1.087 |
| H19 | 2.249 | -1.565 | 0.780 |
| H20 | 3.065 | -1.303 | -0.778 |
| H21 | 1.296 | 0.488 | 2.033 |
| H22 | 1.060 | 3.100 | 1.714 |
| H23 | 1.743 | 3.817 | -0.717 |

Relaxed:
| atom | x (Å) | y (Å) | z (Å) |
| --- | --- | --- | --- |
| O1 | -3.374 | -1.444 | -0.637 |
| P2 | -2.588 | -0.276 | -0.242 |
| O3 | -2.430 | 0.038 | 1.275 |
| O4 | -3.063 | 1.098 | -0.810 |
| O5 | -1.084 | -0.434 | -0.776 |
| P6 | -0.314 | -1.764 | -0.290 |
| O7 | -0.362 | -1.834 | 1.173 |
| O8 | -0.981 | -2.912 | -1.103 |
| O9 | 1.094 | -1.685 | -0.940 |
| C10 | 2.182 | -1.074 | -0.188 |
| C11 | 1.985 | 0.386 | -0.003 |
| C12 | 1.534 | 1.020 | 1.124 |
| C13 | 1.399 | 2.422 | 0.948 |
| C14 | 1.749 | 2.820 | -0.311 |
| S15 | 2.240 | 1.503 | -1.283 |
| H16 | -1.776 | -0.578 | 1.662 |
| H17 | -3.673 | 0.985 | -1.543 |
| H18 | -1.951 | -2.806 | -1.087 |
| H19 | 2.249 | -1.565 | 0.780 |
| H20 | 3.065 | -1.303 | -0.778 |
| H21 | 1.296 | 0.488 | 2.033 |
| H22 | 1.060 | 3.100 | 1.714 |
| H23 | 1.743 | 3.817 | -0.717 |

NC[C@@H]1C(=O)N[C@H]1c1ccc(F)cc1:

0.604 eV higher:
| atom | x (Å) | y (Å) | z (Å) |
| --- | --- | --- | --- |
| N1 | 2.037 | -2.459 | -1.197 |
| C2 | 2.012 | -1.034 | -1.518 |
| C3 | 1.530 | -0.242 | -0.322 |
| C4 | 2.161 | -0.653 | 1.017 |
| O5 | 3.284 | -0.832 | 1.414 |
| N6 | 0.931 | -0.834 | 1.589 |
| C7 | 0.180 | -0.664 | 0.336 |
| C8 | -0.932 | 0.339 | 0.359 |
| C9 | -0.864 | 1.477 | 1.164 |
| C10 | -1.878 | 2.426 | 1.142 |
| C11 | -2.958 | 2.219 | 0.302 |
| F12 | -3.943 | 3.133 | 0.276 |
| C13 | -3.063 | 1.104 | -0.507 |
| C14 | -2.039 | 0.162 | -0.467 |
| H15 | 2.810 | -2.653 | -0.571 |
| H16 | 2.226 | -3.115 | -2.200 |
| H17 | 1.322 | -0.879 | -2.350 |
| H18 | 2.986 | -0.637 | -1.825 |
| H19 | 1.588 | 0.831 | -0.500 |
| H20 | 0.692 | -1.365 | 2.412 |
| H21 | -0.157 | -1.616 | -0.075 |
| H22 | -0.014 | 1.615 | 1.818 |
| H23 | -1.844 | 3.310 | 1.760 |
| H24 | -3.928 | 0.978 | -1.140 |
| H25 | -2.107 | -0.724 | -1.084 |

Relaxed:
| atom | x (Å) | y (Å) | z (Å) |
| --- | --- | --- | --- |
| N1 | 2.037 | -2.459 | -1.197 |
| C2 | 2.012 | -1.034 | -1.518 |
| C3 | 1.530 | -0.242 | -0.322 |
| C4 | 2.161 | -0.653 | 1.017 |
| O5 | 3.284 | -0.832 | 1.414 |
| N6 | 0.931 | -0.834 | 1.589 |
| C7 | 0.180 | -0.664 | 0.336 |
| C8 | -0.932 | 0.339 | 0.359 |
| C9 | -0.864 | 1.477 | 1.164 |
| C10 | -1.878 | 2.426 | 1.142 |
| C11 | -2.958 | 2.219 | 0.302 |
| F12 | -3.943 | 3.133 | 0.276 |
| C13 | -3.063 | 1.104 | -0.507 |
| C14 | -2.039 | 0.162 | -0.467 |
| H15 | 2.810 | -2.653 | -0.571 |
| H16 | 2.194 | -3.005 | -2.032 |
| H17 | 1.322 | -0.879 | -2.350 |
| H18 | 2.986 | -0.637 | -1.825 |
| H19 | 1.588 | 0.831 | -0.500 |
| H20 | 0.692 | -1.365 | 2.412 |
| H21 | -0.157 | -1.616 | -0.075 |
| H22 | -0.014 | 1.615 | 1.818 |
| H23 | -1.844 | 3.310 | 1.760 |
| H24 | -3.928 | 0.978 | -1.140 |
| H25 | -2.107 | -0.724 | -1.084 |

NC[C@@H](CCF)C(F)(F)F:

Relaxed:
| atom | x (Å) | y (Å) | z (Å) |
| --- | --- | --- | --- |
| N1 | 0.851 | 1.728 | 0.330 |
| C2 | 0.732 | 0.449 | 1.025 |
| C3 | 0.218 | -0.662 | 0.107 |
| C4 | -0.992 | -0.254 | -0.732 |
| C5 | -2.119 | 0.276 | 0.117 |
| F6 | -2.465 | -0.667 | 1.085 |
| C7 | 1.318 | -1.188 | -0.788 |
| F8 | 2.370 | -1.620 | -0.083 |
| F9 | 0.902 | -2.214 | -1.539 |
| F10 | 1.782 | -0.250 | -1.635 |
| H11 | 1.603 | 1.700 | -0.345 |
| H12 | 1.078 | 2.457 | 0.991 |
| H13 | 1.662 | 0.111 | 1.493 |
| H14 | 0.005 | 0.571 | 1.825 |
| H15 | -0.056 | -1.509 | 0.737 |
| H16 | -0.711 | 0.529 | -1.435 |
| H17 | -1.343 | -1.113 | -1.302 |
| H18 | -1.834 | 1.189 | 0.635 |
| H19 | -3.007 | 0.465 | -0.484 |

3.035 eV higher:
| atom | x (Å) | y (Å) | z (Å) |
| --- | --- | --- | --- |
| N1 | 0.830 | 1.643 | 0.305 |
| C2 | 0.667 | 0.499 | 0.942 |
| C3 | 0.110 | -0.617 | 0.079 |
| C4 | -0.968 | -0.201 | -0.740 |
| C5 | -2.136 | 0.254 | 0.212 |
| F6 | -2.567 | -0.575 | 1.116 |
| C7 | 1.342 | -1.208 | -0.773 |
| F8 | 2.304 | -1.603 | -0.218 |
| F9 | 0.875 | -2.286 | -1.406 |
| F10 | 1.698 | -0.307 | -1.610 |
| H11 | 1.630 | 1.703 | -0.412 |
| H12 | 1.116 | 2.509 | 1.008 |
| H13 | 1.635 | -0.060 | 1.497 |
| H14 | -0.003 | 0.590 | 1.804 |
| H15 | 0.011 | -1.479 | 0.728 |
| H16 | -0.670 | 0.487 | -1.395 |
| H17 | -1.252 | -1.081 | -1.279 |
| H18 | -1.872 | 1.172 | 0.659 |
| H19 | -2.984 | 0.449 | -0.470 |

FC(F)C(Cl)Cl:

0.079 eV higher:
| atom | x (Å) | y (Å) | z (Å) |
| --- | --- | --- | --- |
| F1 | -0.403 | 0.700 | -1.591 |
| C2 | -0.300 | 0.690 | -0.231 |
| F3 | -1.530 | 0.799 | 0.246 |
| C4 | 0.243 | -0.642 | 0.203 |
| Cl5 | 0.287 | -0.752 | 1.914 |
| Cl6 | 1.835 | -0.956 | -0.512 |
| H7 | 0.317 | 1.515 | 0.129 |
| H8 | -0.429 | -1.452 | -0.161 |

Relaxed:
| atom | x (Å) | y (Å) | z (Å) |
| --- | --- | --- | --- |
| F1 | -0.372 | 0.743 | -1.579 |
| C2 | -0.303 | 0.693 | -0.233 |
| F3 | -1.559 | 0.834 | 0.240 |
| C4 | 0.231 | -0.668 | 0.185 |
| Cl5 | 0.270 | -0.761 | 1.944 |
| Cl6 | 1.836 | -0.899 | -0.502 |
| H7 | 0.317 | 1.511 | 0.131 |
| H8 | -0.420 | -1.452 | -0.187 |

OC[C@@H]1C[C@@H]1CF:

0.631 eV higher:
| atom | x (Å) | y (Å) | z (Å) |
| --- | --- | --- | --- |
| O1 | -1.491 | -0.538 | -1.781 |
| C2 | -0.754 | -1.169 | -0.752 |
| C3 | 0.607 | -0.557 | -0.568 |
| C4 | 1.282 | -0.591 | 0.770 |
| C5 | 0.868 | 0.801 | 0.171 |
| C6 | -0.397 | 1.366 | 0.863 |
| F7 | -1.235 | 1.931 | -0.111 |
| H8 | -1.584 | 0.386 | -1.536 |
| H9 | -1.307 | -1.156 | 0.192 |
| H10 | -0.651 | -2.212 | -1.050 |
| H11 | 1.249 | -0.644 | -1.433 |
| H12 | 2.347 | -0.750 | 0.811 |
| H13 | 0.726 | -1.020 | 1.593 |
| H14 | 1.526 | 1.404 | -0.158 |
| H15 | -0.098 | 2.177 | 1.524 |
| H16 | -1.000 | 0.653 | 1.422 |

Relaxed:
| atom | x (Å) | y (Å) | z (Å) |
| --- | --- | --- | --- |
| O1 | -1.491 | -0.538 | -1.781 |
| C2 | -0.754 | -1.169 | -0.752 |
| C3 | 0.607 | -0.557 | -0.568 |
| C4 | 1.282 | -0.591 | 0.770 |
| C5 | 0.779 | 0.719 | 0.217 |
| C6 | -0.397 | 1.366 | 0.863 |
| F7 | -1.235 | 1.931 | -0.111 |
| H8 | -1.584 | 0.386 | -1.536 |
| H9 | -1.307 | -1.156 | 0.192 |
| H10 | -0.651 | -2.212 | -1.050 |
| H11 | 1.249 | -0.644 | -1.433 |
| H12 | 2.347 | -0.750 | 0.811 |
| H13 | 0.726 | -1.020 | 1.593 |
| H14 | 1.526 | 1.404 | -0.158 |
| H15 | -0.098 | 2.177 | 1.524 |
| H16 | -1.000 | 0.653 | 1.422 |

C=C[C@@H](CC(C)=O)C[C@@H](Cl)C=C:

Relaxed:
| atom | x (Å) | y (Å) | z (Å) |
| --- | --- | --- | --- |
| C1 | 1.301 | 1.534 | 2.233 |
| C2 | 0.881 | 0.338 | 1.822 |
| C3 | 0.806 | -0.086 | 0.386 |
| C4 | 1.651 | -1.349 | 0.167 |
| C5 | 1.664 | -1.810 | -1.275 |
| C6 | 2.118 | -0.811 | -2.311 |
| O7 | 1.314 | -2.929 | -1.583 |
| C8 | -0.644 | -0.343 | -0.030 |
| C9 | -1.525 | 0.894 | -0.006 |
| Cl10 | -0.902 | 2.089 | -1.219 |
| C11 | -2.947 | 0.591 | -0.334 |
| C12 | -3.955 | 0.858 | 0.492 |
| H13 | 1.621 | 2.287 | 1.524 |
| H14 | 1.338 | 1.789 | 3.282 |
| H15 | 0.560 | -0.397 | 2.555 |
| H16 | 1.207 | 0.722 | -0.228 |
| H17 | 2.680 | -1.139 | 0.468 |
| H18 | 1.278 | -2.172 | 0.777 |
| H19 | 2.268 | -1.315 | -3.260 |
| H20 | 3.034 | -0.315 | -1.993 |
| H21 | 1.357 | -0.038 | -2.429 |
| H22 | -1.088 | -1.075 | 0.651 |
| H23 | -0.685 | -0.780 | -1.031 |
| H24 | -1.453 | 1.402 | 0.953 |
| H25 | -3.125 | 0.114 | -1.291 |
| H26 | -3.785 | 1.343 | 1.445 |
| H27 | -4.972 | 0.600 | 0.238 |

6.807 eV higher:
| atom | x (Å) | y (Å) | z (Å) |
| --- | --- | --- | --- |
| C1 | 1.341 | 1.601 | 2.088 |
| C2 | 0.886 | 0.310 | 1.934 |
| C3 | 0.820 | -0.151 | 0.400 |
| C4 | 1.715 | -1.306 | 0.071 |
| C5 | 1.633 | -1.863 | -1.310 |
| C6 | 2.215 | -0.738 | -2.188 |
| O7 | 1.242 | -3.057 | -1.636 |
| C8 | -0.647 | -0.277 | -0.057 |
| C9 | -1.545 | 0.913 | -0.023 |
| Cl10 | -1.082 | 2.075 | -1.205 |
| C11 | -2.916 | 0.667 | -0.470 |
| C12 | -3.944 | 0.978 | 0.502 |
| H13 | 1.585 | 2.324 | 1.556 |
| H14 | 1.281 | 1.754 | 3.222 |
| H15 | 0.514 | -0.332 | 2.480 |
| H16 | 1.183 | 0.795 | -0.330 |
| H17 | 2.640 | -1.048 | 0.542 |
| H18 | 1.250 | -2.357 | 0.805 |
| H19 | 2.202 | -1.198 | -3.250 |
| H20 | 3.062 | -0.279 | -2.011 |
| H21 | 1.281 | -0.020 | -2.476 |
| H22 | -1.121 | -1.084 | 0.696 |
| H23 | -0.634 | -0.768 | -0.936 |
| H24 | -1.410 | 1.439 | 0.989 |
| H25 | -3.023 | 0.166 | -1.262 |
| H26 | -3.817 | 1.351 | 1.343 |
| H27 | -4.974 | 0.706 | 0.196 |